## (SnO2)3 clusters (from a machine-learned potential, ±0.05 eV), calculated

isomer	shape	neighbours per atom	relative energy (eV)
A	long	2.2	0.0
B	long	2.2	0.3
C	long	2.7	0.4
D	long	2.7	0.6
E	long	2.7	0.6
F	long	2.7	0.6
G	long	2.4	0.7

Isomer A (Å):
atom,x,y,z
Sn,0.798,0.106,0.218
O,0.596,-1.862,0.073
O,0.533,1.391,1.477
O,1.426,-0.004,-1.659
Sn,1.628,-4.009,-3.824
Sn,1.216,-1.959,-1.795
O,0.165,-2.810,-3.228
O,2.676,-3.147,-2.377
O,1.890,-5.285,-5.092

Neighbours:
O: 4 with 2 Sn, 2 with 1 Sn
Sn: 2 with 3 O, 1 with 4 O

Isomer B (Å):
atom,x,y,z
Sn,-0.396,-0.336,-1.092
O,-0.598,1.537,-0.608
O,0.379,-1.849,-0.107
O,-1.668,-1.635,-1.838
Sn,-1.421,-6.068,-0.621
Sn,-0.897,-3.179,-0.850
O,-1.988,-4.353,0.275
O,-0.311,-4.818,-1.747
O,0.431,1.246,-1.864

Neighbours:
O: 4 with 2 Sn, 2 with 1 Sn
Sn: 2 with 4 O, 1 with 2 O

Isomer C (Å):
Sn (0.79, 0.40, 1.67); O (-0.47, 1.51, 0.26); O (-0.67, -0.05, 0.10); O (-6.80, 1.50, 0.65); Sn (-2.15, 0.82, 1.35); Sn (-5.01, 1.24, 0.92); O (-3.42, 2.34, 1.27); O (-3.76, -0.29, 0.99); O (-0.88, 0.51, 2.78)

Neighbours:
O: 3 with 2 Sn, 2 with 1 O and 2 Sn, 1 with 1 Sn
Sn: 2 with 3 O, 1 with 5 O